# Bonds broken and formed, computed (gas phase, 298.15 K, bond dissociation enthalpies in kJ/mol, ±2 kJ/mol)

CN(CC=O)C(=O)CS + O → CN(CC=O)C(=O)O + CS: ΔH -20.4 kJ/mol
  broken: C-C in CN(CC=O)C(=O)CS 333.2, O-H in O 496.4
  formed: C-O in CN(CC=O)C(=O)O 453.3, C-H in CS 396.7

CN(CCN)C(=O)CN + S → CN(CS)C(=O)CN + CN: ΔH 22.2 kJ/mol
  broken: C-C in CN(CCN)C(=O)CN 314.6, S-H in S 380.5
  formed: C-S in CN(CS)C(=O)CN 285.1, C-H in CN 387.8

CN(CCl)C(=O)CO + Cl → CCl + O=C(CO)NCCl: ΔH 12.3 kJ/mol
  broken: C-N in CN(CCl)C(=O)CO 392.3, Cl-H in Cl 431.1
  formed: C-Cl in CCl 349.7, N-H in O=C(CO)NCCl 461.4